**Conformers, calculated (gas phase, atoms numbered as in the SMILES, hydrogens last, ±0.4 kJ/mol)**

C=CC[C@@H]1CC[C@@H]1N(C)C

{"conformer": "1", "shape": "C1-C2-C3-C4 116°; C2-C3-C4-C5 -76°; C6-C7-N8-C9 60°", "energy_above_the_lowest_kj_per_mol": 0.00}
{"conformer": "2", "shape": "C1-C2-C3-C4 -112°; C2-C3-C4-C5 48°; C6-C7-N8-C9 60°", "energy_above_the_lowest_kj_per_mol": 4.03}
{"conformer": "3", "shape": "C1-C2-C3-C4 106°; C2-C3-C4-C5 175°; C6-C7-N8-C9 53°", "energy_above_the_lowest_kj_per_mol": 4.60}
{"conformer": "4", "shape": "C1-C2-C3-C4 115°; C2-C3-C4-C5 -60°; C6-C7-N8-C9 61°", "energy_above_the_lowest_kj_per_mol": 12.98}
{"conformer": "5", "shape": "C1-C2-C3-C4 -118°; C2-C3-C4-C5 -58°; C6-C7-N8-C9 60°", "energy_above_the_lowest_kj_per_mol": 13.24}

C=CC[C@@H]1CC[C@H]1N(C)C

{"conformer": "1", "shape": "C1-C2-C3-C4 116°; C2-C3-C4-C5 -69°; C6-C7-N8-C9 170°", "energy_above_the_lowest_kj_per_mol": 0.00}
{"conformer": "2", "shape": "C1-C2-C3-C4 -120°; C2-C3-C4-C5 -67°; C6-C7-N8-C9 170°", "energy_above_the_lowest_kj_per_mol": 0.62}
{"conformer": "3", "shape": "C1-C2-C3-C4 -110°; C2-C3-C4-C5 58°; C6-C7-N8-C9 172°", "energy_above_the_lowest_kj_per_mol": 3.52}
{"conformer": "4", "shape": "C1-C2-C3-C4 116°; C2-C3-C4-C5 57°; C6-C7-N8-C9 172°", "energy_above_the_lowest_kj_per_mol": 3.54}
{"conformer": "5", "shape": "C1-C2-C3-C4 108°; C2-C3-C4-C5 177°; C6-C7-N8-C9 -67°", "energy_above_the_lowest_kj_per_mol": 6.00}

c1[nH]nc2c1O[C@@H]1CCN[C@H]21

{"conformer": "1", "shape": "differs in other angles", "energy_above_the_lowest_kj_per_mol": 0.00}
{"conformer": "2", "shape": "differs in other angles", "energy_above_the_lowest_kj_per_mol": 7.99}